# Conformers, computed (isolated molecules, atoms numbered as in the SMILES, hydrogens last, ±0.1 kcal/mol)

## C1CSCC[C@@H]2C[C@@H]3CCOC[C@H]3C[C@@H]2C1

| conformer | shape | relative energy (kcal/mol) |
| --- | --- | --- |
| 1 | C5 on C6 equatorial; C9 on C8 equatorial; C12 on C13 equatorial; C16 on C15 axial; C7 on C8 equatorial; C14 on C13 equatorial | 0.00 |
| 2 | C5 on C6 equatorial; C9 on C8 equatorial; C12 on C13 equatorial; C16 on C15 axial; C7 on C8 equatorial; C14 on C13 equatorial | 1.36 |
| 3 | differs in other angles | 7.41 |

## C1CSCC[C@@H]2C[C@@H]3CCOC[C@H]3C[C@H]2C1

| conformer | shape | relative energy (kcal/mol) |
| --- | --- | --- |
| 1 | C5 on C6 equatorial; C9 on C8 equatorial; C12 on C13 equatorial; C16 on C15 equatorial; C7 on C8 equatorial; C14 on C13 equatorial | 0.00 |
| 2 | differs in other angles | 5.27 |
| 3 | differs in other angles | 7.63 |

## CC[C@@H]1N[C@@H](OC(F)(F)F)NC[C@@H]1Cc1ccccn1

| conformer | shape | relative energy (kcal/mol) |
| --- | --- | --- |
| 1 | C1-C2-C3-N4 -56°; N4-C5-O6-C7 -84°; C5-O6-C7-F8 178°; C12-C13-C14-C15 66°; C13-C14-C15-C16 -116° | 0.00 |
| 2 | C1-C2-C3-N4 -62°; N4-C5-O6-C7 -148°; C5-O6-C7-F8 -174°; C12-C13-C14-C15 64°; C13-C14-C15-C16 85° | 0.03 |
| 3 | C1-C2-C3-N4 59°; N4-C5-O6-C7 -88°; C5-O6-C7-F8 54°; C12-C13-C14-C15 63°; C13-C14-C15-C16 78° | 1.14 |
| 4 | C1-C2-C3-N4 -178°; N4-C5-O6-C7 -133°; C5-O6-C7-F8 -58°; C12-C13-C14-C15 59°; C13-C14-C15-C16 -115°; C2 on C3 equatorial; O6 on C5 axial; C14 on C13 axial | 1.36 |
| 5 | C1-C2-C3-N4 -178°; N4-C5-O6-C7 -105°; C5-O6-C7-F8 58°; C12-C13-C14-C15 59°; C13-C14-C15-C16 -118°; C2 on C3 equatorial; O6 on C5 axial; C14 on C13 axial | 1.38 |

## CC[C@@H]1N[C@H](OC(F)(F)F)NC[C@@H]1Cc1ccccn1

| conformer | shape | relative energy (kcal/mol) |
| --- | --- | --- |
| 1 | C1-C2-C3-N4 -69°; N4-C5-O6-C7 129°; C5-O6-C7-F8 178°; C12-C13-C14-C15 53°; C13-C14-C15-C16 -121°; C2 on C3 equatorial; O6 on C5 equatorial; C14 on C13 axial | 0.00 |
| 2 | C1-C2-C3-N4 -67°; N4-C5-O6-C7 110°; C5-O6-C7-F8 -176°; C12-C13-C14-C15 155°; C13-C14-C15-C16 138°; C2 on C3 equatorial; O6 on C5 equatorial; C14 on C13 axial | 0.67 |
| 3 | C1-C2-C3-N4 -67°; N4-C5-O6-C7 -45°; C5-O6-C7-F8 80°; C12-C13-C14-C15 46°; C13-C14-C15-C16 90°; C2 on C3 equatorial; O6 on C5 equatorial; C14 on C13 axial | 1.24 |
| 4 | C1-C2-C3-N4 -68°; N4-C5-O6-C7 128°; C5-O6-C7-F8 178°; C12-C13-C14-C15 -72°; C13-C14-C15-C16 -114°; C2 on C3 equatorial; O6 on C5 equatorial; C14 on C13 axial; hydrogen bond N11-H···N20 2.03 Å | 1.50 |
| 5 | C1-C2-C3-N4 -66°; N4-C5-O6-C7 101°; C5-O6-C7-F8 -175°; C12-C13-C14-C15 156°; C13-C14-C15-C16 140°; C2 on C3 equatorial; O6 on C5 equatorial; C14 on C13 axial | 1.54 |

## CC[C@@H]1N[C@H](OC(F)(F)F)NC[C@H]1Cc1ccccn1

| conformer | shape | relative energy (kcal/mol) |
| --- | --- | --- |
| 1 | C1-C2-C3-N4 -53°; N4-C5-O6-C7 146°; C5-O6-C7-F8 55°; C12-C13-C14-C15 42°; C13-C14-C15-C16 91°; C2 on C3 axial; O6 on C5 axial; C14 on C13 axial | 0.00 |
| 2 | C1-C2-C3-N4 -59°; N4-C5-O6-C7 135°; C5-O6-C7-F8 179°; C12-C13-C14-C15 -59°; C13-C14-C15-C16 115°; C2 on C3 equatorial; O6 on C5 equatorial; C14 on C13 equatorial | 0.03 |
| 3 | C1-C2-C3-N4 68°; N4-C5-O6-C7 130°; C5-O6-C7-F8 -62°; C12-C13-C14-C15 -58°; C13-C14-C15-C16 -80°; C2 on C3 equatorial; O6 on C5 equatorial; C14 on C13 equatorial | 0.43 |
| 4 | C1-C2-C3-N4 -57°; N4-C5-O6-C7 151°; C5-O6-C7-F8 176°; C12-C13-C14-C15 -55°; C13-C14-C15-C16 115° | 0.52 |
| 5 | C1-C2-C3-N4 70°; N4-C5-O6-C7 103°; C5-O6-C7-F8 63°; C12-C13-C14-C15 -58°; C13-C14-C15-C16 -83°; C2 on C3 equatorial; O6 on C5 equatorial; C14 on C13 equatorial | 0.65 |

## O=C(Nc1cnnnc1[N+](=O)[O-])[C@@]12CCC[C@@H]1CC2

| conformer | shape | relative energy (kcal/mol) |
| --- | --- | --- |
| 1 | O1-C2-N3-C4 -2°; C2-N3-C4-C5 1°; N8-C9-N10-O11 -13°; O1-C2-C13-C14 109°; hydrogen bond N3-H···O12 1.87 Å | 0.00 |
| 2 | O1-C2-N3-C4 -1°; C2-N3-C4-C5 -1°; N8-C9-N10-O11 -178°; O1-C2-C13-C14 -101°; hydrogen bond N3-H···O11 1.86 Å | 0.47 |
| 3 | O1-C2-N3-C4 -2°; C2-N3-C4-C5 -6°; N8-C9-N10-O11 -159°; O1-C2-C13-C14 -121°; hydrogen bond N3-H···O11 1.89 Å | 0.52 |
| 4 | O1-C2-N3-C4 3°; C2-N3-C4-C5 0°; N8-C9-N10-O11 -5°; O1-C2-C13-C14 6°; hydrogen bond N3-H···O12 1.85 Å | 0.78 |
| 5 | O1-C2-N3-C4 1°; C2-N3-C4-C5 -2°; N8-C9-N10-O11 -166°; O1-C2-C13-C14 -86°; hydrogen bond N3-H···O11 1.88 Å | 2.44 |